Hydration of the carbonyl group with O by substituent (calculated, gas phase, 298.15 K, ±3 kJ/mol)

substituent: molecule | product | reaction enthalpy (kJ/mol)
amino: NC(=O)CC(=O)c1cccc(N)c1 | NC(=O)CC(O)(O)c1cccc(N)c1 | -24.9
methoxy: COc1cccc(C(=O)CC(N)=O)c1 | COc1cccc(C(O)(O)CC(N)=O)c1 | -24.5
isopropyl: CC(C)c1cccc(C(=O)CC(N)=O)c1 | CC(C)c1cccc(C(O)(O)CC(N)=O)c1 | -23.8
nitro: NC(=O)CC(=O)c1cccc([N+](=O)[O-])c1 | NC(=O)CC(O)(O)c1cccc([N+](=O)[O-])c1 | -33.9
hydroxymethyl: NC(=O)CC(=O)c1cccc(CO)c1 | NC(=O)CC(O)(O)c1cccc(CO)c1 | -26.1
bromo: NC(=O)CC(=O)c1cccc(Br)c1 | NC(=O)CC(O)(O)c1cccc(Br)c1 | -29.8
cyclopropyl: NC(=O)CC(=O)c1cccc(C2CC2)c1 | NC(=O)CC(O)(O)c1cccc(C2CC2)c1 | -22.7
phenyl: NC(=O)CC(=O)c1cccc(-c2ccccc2)c1 | NC(=O)CC(O)(O)c1cccc(-c2ccccc2)c1 | -24.6
tert-butyl: CC(C)(C)c1cccc(C(=O)CC(N)=O)c1 | CC(C)(C)c1cccc(C(O)(O)CC(N)=O)c1 | -23.0
dimethylamino: CN(C)c1cccc(C(=O)CC(N)=O)c1 | CN(C)c1cccc(C(O)(O)CC(N)=O)c1 | -22.9
methyl: Cc1cccc(C(=O)CC(N)=O)c1 | Cc1cccc(C(O)(O)CC(N)=O)c1 | -25.3
ethynyl: C#Cc1cccc(C(=O)CC(N)=O)c1 | C#Cc1cccc(C(O)(O)CC(N)=O)c1 | -28.9